**Enthalpies of isomers of C3F4N2OS, computed (gas phase, 298.15 K, from a machine-learned potential, ±0.02 eV)**

| isomer | relative enthalpy (eV) |
| --- | --- |
| Fc1snnc1OC(F)(F)F | 0.504 |
| Fc1nnc(OC(F)(F)F)s1 | 0.000 |